Computed bond dissociation enthalpies (gas phase, 298.15 K, ±3 kJ/mol)

CC(=O)Nc1ccc2nc(C(C)=O)[nH]c2c1

bond: radicals formed | bond dissociation enthalpy (kJ/mol)
- C-N: C[C]=O + CC(=O)c1nc2ccc([NH])cc2[nH]1 | 344.0
- C-C: [CH3] + CC(=O)c1nc2ccc(N[C]=O)cc2[nH]1 | 369.2
- C-C: CC(=O)Nc1ccc2nc([C]=O)[nH]c2c1 + [CH3] | 379.9
- N-H: CC(=O)[N]c1ccc2nc(C(C)=O)[nH]c2c1 + [H] | 398.4
- C-H: [CH2]C(=O)c1nc2ccc(NC(C)=O)cc2[nH]1 + [H] | 399.2
- C-H: [CH2]C(=O)Nc1ccc2nc(C(C)=O)[nH]c2c1 + [H] | 409.1
- N-H: CC(=O)Nc1ccc2c(c1)[N]C(C(C)=O)=N2 + [H] | 428.6
- C-C: CC(=O)Nc1ccc2n[c][nH]c2c1 + C[C]=O | 440.2
- C-N: CC([NH])=O + CC(=O)c1nc2cc[c]cc2[nH]1 | 462.8
- C-H: CC(=O)Nc1[c]cc2nc(C(C)=O)[nH]c2c1 + [H] | 474.1
- C-H: CC(=O)Nc1[c]c2[nH]c(C(C)=O)nc2cc1 + [H] | 478.4
- C-H: CC(=O)Nc1c[c]c2nc(C(C)=O)[nH]c2c1 + [H] | 480.3

CC(=O)Nc1ccc2nc(C(F)(F)F)[nH]c2c1

- C-N: C[C]=O + [NH]c1ccc2nc(C(F)(F)F)[nH]c2c1 | 346.8
- C-C: [CH3] + O=[C]Nc1ccc2nc(C(F)(F)F)[nH]c2c1 | 370.0
- N-H: CC(=O)[N]c1ccc2nc(C(F)(F)F)[nH]c2c1 + [H] | 401.5
- N-H: CC(=O)Nc1ccc2c(c1)[N]C(C(F)(F)F)=N2 + [H] | 404.8
- C-H: [CH2]C(=O)Nc1ccc2nc(C(F)(F)F)[nH]c2c1 + [H] | 409.3
- C-C: CC(=O)Nc1ccc2n[c][nH]c2c1 + F[C](F)F | 462.9
- C-N: CC([NH])=O + FC(F)(F)c1nc2cc[c]cc2[nH]1 | 463.6
- C-H: CC(=O)Nc1[c]cc2nc(C(F)(F)F)[nH]c2c1 + [H] | 474.6
- C-H: CC(=O)Nc1[c]c2[nH]c(C(F)(F)F)nc2cc1 + [H] | 478.2
- C-H: CC(=O)Nc1c[c]c2nc(C(F)(F)F)[nH]c2c1 + [H] | 481.4
- C-F: CC(=O)Nc1ccc2nc([C](F)F)[nH]c2c1 + [F] | 496.8

CC(=O)Nc1ccc2nc(C)[nH]c2c1

- C-N: C[C]=O + Cc1nc2ccc([NH])cc2[nH]1 | 341.5
- C-C: [CH3] + Cc1nc2ccc(N[C]=O)cc2[nH]1 | 367.3
- C-H: [CH2]c1nc2ccc(NC(C)=O)cc2[nH]1 + [H] | 376.5
- N-H: CC(=O)[N]c1ccc2nc(C)[nH]c2c1 + [H] | 393.4
- N-H: CC(=O)Nc1ccc2c(c1)[N]C(C)=N2 + [H] | 399.0
- C-H: [CH2]C(=O)Nc1ccc2nc(C)[nH]c2c1 + [H] | 408.6
- C-C: CC(=O)Nc1ccc2n[c][nH]c2c1 + [CH3] | 459.8
- C-N: CC([NH])=O + Cc1nc2cc[c]cc2[nH]1 | 462.1
- C-H: CC(=O)Nc1[c]cc2nc(C)[nH]c2c1 + [H] | 473.6
- C-H: CC(=O)Nc1[c]c2[nH]c(C)nc2cc1 + [H] | 476.8
- C-H: CC(=O)Nc1c[c]c2nc(C)[nH]c2c1 + [H] | 479.1

CC(=O)Nc1ccc2nc(C=O)[nH]c2c1

- C-N: C[C]=O + [NH]c1ccc2nc(C=O)[nH]c2c1 | 344.5
- C-C: [CH3] + O=[C]Nc1ccc2nc(C=O)[nH]c2c1 | 369.9
- C-H: CC(=O)Nc1ccc2nc([C]=O)[nH]c2c1 + [H] | 395.4
- N-H: CC(=O)[N]c1ccc2nc(C=O)[nH]c2c1 + [H] | 399.6
- C-H: [CH2]C(=O)Nc1ccc2nc(C=O)[nH]c2c1 + [H] | 409.1
- N-H: CC(=O)Nc1ccc2c(c1)[N]C(C=O)=N2 + [H] | 424.8
- C-C: CC(=O)Nc1ccc2n[c][nH]c2c1 + [CH]=O | 435.8
- C-N: CC([NH])=O + O=Cc1nc2cc[c]cc2[nH]1 | 463.5
- C-H: CC(=O)Nc1[c]cc2nc(C=O)[nH]c2c1 + [H] | 474.3
- C-H: CC(=O)Nc1[c]c2[nH]c(C=O)nc2cc1 + [H] | 478.5
- C-H: CC(=O)Nc1c[c]c2nc(C=O)[nH]c2c1 + [H] | 481.0

CC(=O)Nc1ccc2nc(Cl)[nH]c2c1

- C-N: C[C]=O + [NH]c1ccc2nc(Cl)[nH]c2c1 | 344.4
- C-C: [CH3] + O=[C]Nc1ccc2nc(Cl)[nH]c2c1 | 368.9
- N-H: CC(=O)Nc1ccc2c(c1)[N]C(Cl)=N2 + [H] | 394.8
- N-H: CC(=O)[N]c1ccc2nc(Cl)[nH]c2c1 + [H] | 397.7
- C-H: [CH2]C(=O)Nc1ccc2nc(Cl)[nH]c2c1 + [H] | 409.1
- C-Cl: CC(=O)Nc1ccc2n[c][nH]c2c1 + [Cl] | 413.1
- C-N: CC([NH])=O + Clc1nc2cc[c]cc2[nH]1 | 462.8
- C-H: CC(=O)Nc1[c]cc2nc(Cl)[nH]c2c1 + [H] | 474.4
- C-H: CC(=O)Nc1[c]c2[nH]c(Cl)nc2cc1 + [H] | 478.0
- C-H: CC(=O)Nc1c[c]c2nc(Cl)[nH]c2c1 + [H] | 480.9

CC(=O)Nc1ccc2nc(N(C)C)[nH]c2c1

- C-N: C[N]c1nc2ccc(NC(C)=O)cc2[nH]1 + [CH3] | 280.1
- C-N: C[C]=O + CN(C)c1nc2ccc([NH])cc2[nH]1 | 336.0
- N-H: CC(=O)Nc1ccc2c(c1)[N]C(N(C)C)=N2 + [H] | 343.8
- C-C: [CH3] + CN(C)c1nc2ccc(N[C]=O)cc2[nH]1 | 366.5
- C-H: [CH2]N(C)c1nc2ccc(NC(C)=O)cc2[nH]1 + [H] | 381.6
- N-H: CC(=O)[N]c1ccc2nc(N(C)C)[nH]c2c1 + [H] | 384.1
- C-H: [CH2]C(=O)Nc1ccc2nc(N(C)C)[nH]c2c1 + [H] | 417.5
- C-N: CC(=O)Nc1ccc2n[c][nH]c2c1 + C[N]C | 435.0
- C-N: CC([NH])=O + CN(C)c1nc2cc[c]cc2[nH]1 | 462.1
- C-H: CC(=O)Nc1[c]cc2nc(N(C)C)[nH]c2c1 + [H] | 473.5
- C-H: CC(=O)Nc1[c]c2[nH]c(N(C)C)nc2cc1 + [H] | 476.7
- C-H: CC(=O)Nc1c[c]c2nc(N(C)C)[nH]c2c1 + [H] | 478.7

CC(=O)Nc1ccc2nc(OC(C)=O)[nH]c2c1

- C-O: CC(=O)Nc1ccc2nc([O])[nH]c2c1 + C[C]=O | 268.8
- C-N: C[C]=O + CC(=O)Oc1nc2ccc([NH])cc2[nH]1 | 341.8
- C-C: [CH3] + CC(=O)Oc1nc2ccc(N[C]=O)cc2[nH]1 | 367.8
- N-H: CC(=O)[N]c1ccc2nc(OC(C)=O)[nH]c2c1 + [H] | 393.8
- C-C: CC(=O)Nc1ccc2nc(O[C]=O)[nH]c2c1 + [CH3] | 400.7
- N-H: CC(=O)Nc1ccc2c(c1)[N]C(OC(C)=O)=N2 + [H] | 401.2
- C-H: [CH2]C(=O)Nc1ccc2nc(OC(C)=O)[nH]c2c1 + [H] | 409.1
- C-H: [CH2]C(=O)Oc1nc2ccc(NC(C)=O)cc2[nH]1 + [H] | 410.4
- C-O: CC(=O)Nc1ccc2n[c][nH]c2c1 + CC([O])=O | 443.6
- C-N: CC([NH])=O + CC(=O)Oc1nc2cc[c]cc2[nH]1 | 461.5
- C-H: CC(=O)Nc1[c]cc2nc(OC(C)=O)[nH]c2c1 + [H] | 473.9
- C-H: CC(=O)Nc1[c]c2[nH]c(OC(C)=O)nc2cc1 + [H] | 478.3
- C-H: CC(=O)Nc1c[c]c2nc(OC(C)=O)[nH]c2c1 + [H] | 480.0

CC(=O)Nc1ccc2nc([N+](=O)[O-])[nH]c2c1

- C-N: CC(=O)Nc1ccc2n[c][nH]c2c1 + O=[N+][O-] | 302.3
- C-N: C[C]=O + [NH]c1ccc2nc([N+](=O)[O-])[nH]c2c1 | 347.7
- C-C: [CH3] + O=[C]Nc1ccc2nc([N+](=O)[O-])[nH]c2c1 | 371.2
- N-H: CC(=O)[N]c1ccc2nc([N+](=O)[O-])[nH]c2c1 + [H] | 403.7
- C-H: [CH2]C(=O)Nc1ccc2nc([N+](=O)[O-])[nH]c2c1 + [H] | 409.4
- N-H: CC(=O)Nc1ccc2c(c1)[N]C([N+](=O)[O-])=N2 + [H] | 415.5
- C-N: CC([NH])=O + O=[N+]([O-])c1nc2cc[c]cc2[nH]1 | 464.5
- C-H: CC(=O)Nc1[c]cc2nc([N+](=O)[O-])[nH]c2c1 + [H] | 474.9
- C-H: CC(=O)Nc1[c]c2[nH]c([N+](=O)[O-])nc2cc1 + [H] | 479.1
- C-H: CC(=O)Nc1c[c]c2nc([N+](=O)[O-])[nH]c2c1 + [H] | 482.8